Geometry and vibrations, computed (isolated molecules, Å, at the energy minimum):

**CC(=O)Nc1cc(=O)c2ccccc2o1, C11H9NO3**

24
CC(=O)Nc1cc(=O)c2ccccc2o1
C 0.4411 -1.8051 2.0401
C -0.4430 0.3268 -0.7081
O 2.4877 2.1175 0.2015
C 2.4756 -1.0032 3.0702
O -0.4751 -0.6812 0.1949
C 0.5220 -0.7513 1.1344
H -2.1144 -0.6260 -1.3258
C 0.5044 1.2849 -0.7600
C 1.5965 1.2821 0.1961
C 2.5368 0.0366 2.1626
O -1.2912 1.9626 -2.9269
C 1.4231 -1.9234 3.0067
H -4.0360 1.0486 -2.7564
C -3.2013 0.5586 -3.2564
H -0.3795 -2.5041 1.9713
H 0.4485 2.0483 -1.5155
H -3.3560 -0.5176 -3.2160
N -1.5412 0.1725 -1.5374
H -3.1773 0.8895 -4.2891
C -1.9183 0.9854 -2.5898
H 3.3335 0.7666 2.1800
H 3.2374 -1.1086 3.8287
C 1.5532 0.1766 1.1779
H 1.3734 -2.7363 3.7170

Frequencies (harmonic, cm-1): 32, 44, 64, 110, 131, 150, 194, 256, 285, 306, 322, 435, 482, 493, 509, 533, 543, 587, 603, 632, 675, 687, 724, 771, 786, 790, 855, 878, 886, 966, 981, 1003, 1009, 1026, 1050, 1058, 1107, 1142, 1169, 1228, 1248, 1260, 1270, 1310, 1352, 1397, 1411, 1478, 1497, 1503, 1513, 1554, 1626, 1662, 1686, 1719, 1788, 3056, 3131, 3171, 3191, 3202, 3210, 3216, 3269, 3638
Zero-point energy: 477.7 kJ/mol
Entropy at 298.15 K (vibrations below 60 cm^-1 counted as 60): 471.0 J/(mol K)
Rotational constants (GHz): 1.422, 0.356, 0.285

**Nc1cccc(C[C@H]2CO2)c1, C9H11NO**

22
Nc1cccc(C[C@H]2CO2)c1
H -3.7825 -0.8574 -2.1820
O -1.7427 -1.2559 -1.7291
C 1.9958 0.0507 1.9425
C -1.0561 0.9984 -0.9287
H -2.5908 -0.3106 -0.0429
H 2.4708 -2.3942 -0.1697
H -1.5433 1.9407 -0.6713
H 1.2041 1.6623 3.1002
H 0.8142 -0.9293 -1.0794
C 1.1170 1.0957 2.1835
C -2.7944 -0.4178 -2.2210
C 0.1303 1.4218 1.2580
C 0.0237 0.6931 0.0761
C -2.0955 -0.0870 -0.9822
H -0.6274 1.1067 -1.9266
H 2.7667 -0.1923 2.6623
H -2.5523 0.1330 -3.1218
H 3.2022 -2.1435 1.3001
C 0.9068 -0.3573 -0.1643
H -0.5518 2.2384 1.4526
C 1.8948 -0.6889 0.7613
N 2.8104 -1.7067 0.4824

Frequencies (harmonic, cm-1): 29, 72, 103, 222, 250, 264, 288, 332, 403, 436, 465, 533, 559, 615, 658, 708, 764, 787, 797, 861, 888, 894, 929, 949, 980, 987, 1015, 1088, 1102, 1116, 1137, 1161, 1173, 1184, 1197, 1240, 1287, 1304, 1337, 1352, 1356, 1451, 1473, 1501, 1534, 1536, 1643, 1656, 1670, 3041, 3090, 3110, 3133, 3172, 3172, 3180, 3198, 3204, 3564, 3666
Zero-point energy: 483.4 kJ/mol
Entropy at 298.15 K (vibrations below 60 cm^-1 counted as 60): 411.4 J/(mol K)
Rotational constants (GHz): 2.155, 0.685, 0.546

**C#CCCC(=O)OC(=O)CC1CC1, C10H12O3**

25
C#CCCC(=O)OC(=O)CC1CC1
C -1.3929 -1.0283 0.5123
C 1.8265 5.1828 2.1168
C -0.8225 -2.6508 -2.3080
O -2.5634 -1.1519 0.3691
C 0.2068 -3.6259 -1.8033
O -0.1343 0.9505 -0.6999
H -0.6065 2.5440 1.9281
H -1.5859 -3.6676 -0.5065
H 0.1918 3.6530 -0.1815
H -1.6309 -3.0336 -2.9103
H 2.1931 5.9538 2.7475
C -0.3149 -1.9982 0.1285
H 0.9293 1.7333 2.0897
C 1.4132 4.3160 1.3891
O -0.9046 0.0947 1.2320
H 0.0334 -2.4570 1.0588
C 0.2360 2.1515 1.3592
C -0.7914 -3.0250 -0.8564
C 0.9043 3.2459 0.5350
H 0.0933 -4.6657 -2.0666
H 0.5240 -1.4339 -0.2787
H 1.7200 2.8209 -0.0487
H 1.2290 -3.2840 -1.7333
H -0.4902 -1.6557 -2.5658
C -0.2632 1.0314 0.4930

Frequencies (harmonic, cm-1): 19, 33, 42, 64, 74, 95, 96, 162, 178, 264, 287, 331, 343, 363, 460, 494, 526, 577, 649, 654, 658, 719, 780, 785, 818, 834, 866, 905, 944, 970, 979, 1022, 1044, 1056, 1065, 1082, 1085, 1135, 1166, 1190, 1198, 1203, 1232, 1283, 1317, 1321, 1349, 1417, 1437, 1459, 1468, 1478, 1487, 1523, 1795, 1874, 2180, 3036, 3063, 3072, 3100, 3101, 3120, 3145, 3150, 3185, 3233, 3246, 3464
Zero-point energy: 524.9 kJ/mol
Entropy at 298.15 K (vibrations below 60 cm^-1 counted as 60): 502.3 J/(mol K)
Rotational constants (GHz): 2.088, 0.304, 0.284